**Enthalpies of homolysis of O=C(O)c1ccc(C(=O)O)o1 (computed, isolated molecules, 298.15 K, ±2 kJ/mol)**

| bond | radicals formed | enthalpy of homolysis (kJ/mol) |
| --- | --- | --- |
| C-O | O=[C]c1ccc(C(=O)O)o1 + hydroxyl radical, [OH] | 457 |
| C-C | O=[C]O + O=C(O)c1cc[c]o1 | 467 |
| O-H | [O]C(=O)c1ccc(C(=O)O)o1 + hydrogen atom, [H] | 465 |
| C-H | O=C(O)c1[c]cc(C(=O)O)o1 + hydrogen atom, [H] | 508 |